**Conformers (calculated, isolated molecules, atoms numbered as in the SMILES, hydrogens last, machine-learned potential, ±0.1 kcal/mol)**

C[Si](C)(C)[SiH2]OCCCO:

conformer: shape | ΔE (kcal/mol)
1: C1-Si2-Si5-O6 -59°; Si2-Si5-O6-C7 -180°; Si5-O6-C7-C8 177°; O6-C7-C8-C9 57°; C7-C8-C9-O10 -73°; hydrogen bond O10-H···O6 1.97 Å | 0.00
2: C1-Si2-Si5-O6 -58°; Si2-Si5-O6-C7 -76°; Si5-O6-C7-C8 155°; O6-C7-C8-C9 -58°; C7-C8-C9-O10 74°; hydrogen bond O10-H···O6 1.99 Å | 0.79
3: C1-Si2-Si5-O6 176°; Si2-Si5-O6-C7 -69°; Si5-O6-C7-C8 -166°; O6-C7-C8-C9 -59°; C7-C8-C9-O10 74°; hydrogen bond O10-H···O6 2.01 Å | 1.28
4: C1-Si2-Si5-O6 -62°; Si2-Si5-O6-C7 177°; Si5-O6-C7-C8 -177°; O6-C7-C8-C9 63°; C7-C8-C9-O10 65° | 1.55
5: C1-Si2-Si5-O6 -171°; Si2-Si5-O6-C7 -64°; Si5-O6-C7-C8 -168°; O6-C7-C8-C9 64°; C7-C8-C9-O10 65° | 2.40

CN(C)COC(=O)OCN:

1: C1-N2-C4-O5 -65°; N2-C4-O5-C6 180°; C4-O5-C6-O7 0°; O5-C6-O8-C9 180°; C6-O8-C9-N10 180° | 0.00
2: C1-N2-C4-O5 160°; N2-C4-O5-C6 -83°; C4-O5-C6-O7 -10°; O5-C6-O8-C9 178°; C6-O8-C9-N10 179° | 2.34
3: C1-N2-C4-O5 -65°; N2-C4-O5-C6 179°; C4-O5-C6-O7 0°; O5-C6-O8-C9 0°; C6-O8-C9-N10 -180° | 2.74
4: C1-N2-C4-O5 -65°; N2-C4-O5-C6 -180°; C4-O5-C6-O7 180°; O5-C6-O8-C9 180°; C6-O8-C9-N10 -180° | 2.88
5: C1-N2-C4-O5 -167°; N2-C4-O5-C6 179°; C4-O5-C6-O7 -2°; O5-C6-O8-C9 179°; C6-O8-C9-N10 -177° | 3.33

C=C[C@H](NC(C)=O)S/C=C/O:

1: C1-C2-C3-N4 -7°; C2-C3-N4-C5 144°; C3-N4-C5-C6 166°; C2-C3-S8-C9 -177°; C3-S8-C9-C10 -105° | 0.00
2: C1-C2-C3-N4 -132°; C2-C3-N4-C5 149°; C3-N4-C5-C6 168°; C2-C3-S8-C9 173°; C3-S8-C9-C10 -103° | 0.84
3: C1-C2-C3-N4 -123°; C2-C3-N4-C5 140°; C3-N4-C5-C6 170°; C2-C3-S8-C9 64°; C3-S8-C9-C10 103° | 3.25
4: C1-C2-C3-N4 -131°; C2-C3-N4-C5 139°; C3-N4-C5-C6 170°; C2-C3-S8-C9 163°; C3-S8-C9-C10 67° | 3.61
5: C1-C2-C3-N4 -118°; C2-C3-N4-C5 146°; C3-N4-C5-C6 178°; C2-C3-S8-C9 68°; C3-S8-C9-C10 -106° | 4.07